Conformers, computed (gas phase, atoms numbered as in the SMILES, hydrogens last, ±0.4 kJ/mol):

CC(C)(C)/C(=N/OCCO)C(=O)c1nnco1:

| conformer | shape | ΔE (kJ/mol) |
| --- | --- | --- |
| 1 | C1-C2-C5-N6 108°; C5-N6-O7-C8 -168°; N6-O7-C8-C9 67°; O7-C8-C9-O10 60°; C8-C9-O10-H31 -71°; hydrogen bond O10-H···N14 2.11 Å | 0.0 |
| 2 | C1-C2-C5-N6 -13°; C5-N6-O7-C8 -158°; N6-O7-C8-C9 79°; O7-C8-C9-O10 71°; C8-C9-O10-H31 -138° | 5.0 |
| 3 | C1-C2-C5-N6 -134°; C5-N6-O7-C8 -171°; N6-O7-C8-C9 61°; O7-C8-C9-O10 -81°; C8-C9-O10-H31 48°; hydrogen bond O10-H···N6 2.10 Å | 8.4 |
| 4 | C1-C2-C5-N6 -130°; C5-N6-O7-C8 -167°; N6-O7-C8-C9 -58°; O7-C8-C9-O10 80°; C8-C9-O10-H31 -49°; hydrogen bond O10-H···N6 2.08 Å | 9.7 |
| 5 | C1-C2-C5-N6 109°; C5-N6-O7-C8 -167°; N6-O7-C8-C9 -172°; O7-C8-C9-O10 64°; C8-C9-O10-H31 -55° | 11.9 |

CC(C)(C)/C(=N\OCCO)C(=O)c1nnco1:

| conformer | shape | ΔE (kJ/mol) |
| --- | --- | --- |
| 1 | C1-C2-C5-N6 66°; C5-N6-O7-C8 173°; N6-O7-C8-C9 -72°; O7-C8-C9-O10 82°; C8-C9-O10-H31 -64°; hydrogen bond O10-H···N14 2.14 Å | 0.0 |
| 2 | C1-C2-C5-N6 62°; C5-N6-O7-C8 179°; N6-O7-C8-C9 66°; O7-C8-C9-O10 -80°; C8-C9-O10-H31 46°; hydrogen bond O10-H···N6 2.13 Å | 9.2 |
| 3 | C1-C2-C5-N6 61°; C5-N6-O7-C8 -177°; N6-O7-C8-C9 74°; O7-C8-C9-O10 60°; C8-C9-O10-H31 -59° | 9.6 |
| 4 | C1-C2-C5-N6 -65°; C5-N6-O7-C8 -175°; N6-O7-C8-C9 -171°; O7-C8-C9-O10 66°; C8-C9-O10-H31 -56° | 11.2 |

CP(C)[C@@H]1CC[C@@](O)(F)[C@@H](S)[C@@H]2NC[C@@]21C(F)(F)F:

| conformer | shape | ΔE (kJ/mol) |
| --- | --- | --- |
| 1 | C1-P2-C4-C5 -151°; C6-C7-O8-H31 -166°; C7-C10-S11-H33 73°; C14-C15-C16-F17 170° | 0.0 |
| 2 | C1-P2-C4-C5 -150°; C6-C7-O8-H31 -173°; C7-C10-S11-H33 -96°; C14-C15-C16-F17 170° | 8.3 |
| 3 | C1-P2-C4-C5 -157°; C6-C7-O8-H31 -171°; C7-C10-S11-H33 -131°; C14-C15-C16-F17 171° | 17.4 |
| 4 | C1-P2-C4-C5 -78°; C6-C7-O8-H31 -164°; C7-C10-S11-H33 69°; C14-C15-C16-F17 -76° | 23.2 |
| 5 | C1-P2-C4-C5 -37°; C6-C7-O8-H31 -167°; C7-C10-S11-H33 74°; C14-C15-C16-F17 -72° | 26.3 |

C#C[C@@](N)(O)CC(N)=O:

| conformer | shape | ΔE (kJ/mol) |
| --- | --- | --- |
| 1 | C2-C3-N4-H11 54°; C2-C3-O5-H13 75°; C2-C3-C6-C7 -61°; C3-C6-C7-N8 140°; C6-C7-N8-H16 -178°; hydrogen bond O5-H···O9 1.89 Å | 0.0 |
| 2 | C2-C3-N4-H11 55°; C2-C3-O5-H13 172°; C2-C3-C6-C7 179°; C3-C6-C7-N8 -156°; C6-C7-N8-H16 4°; hydrogen bond O5-H···O9 1.97 Å | 1.9 |
| 3 | C2-C3-N4-H11 -152°; C2-C3-O5-H13 -83°; C2-C3-C6-C7 -180°; C3-C6-C7-N8 109°; C6-C7-N8-H16 -170°; hydrogen bond N4-H···O9 2.14 Å | 6.0 |
| 4 | C2-C3-N4-H11 -45°; C2-C3-O5-H13 162°; C2-C3-C6-C7 -178°; C3-C6-C7-N8 -134°; C6-C7-N8-H16 11°; hydrogen bond O5-H···O9 1.85 Å | 7.5 |
| 5 | C2-C3-N4-H11 55°; C2-C3-O5-H13 52°; C2-C3-C6-C7 51°; C3-C6-C7-N8 47°; C6-C7-N8-H16 -14°; hydrogen bond N8-H···N4 2.11 Å | 8.0 |

O=C(/C=C/[C@@H](O)CO)c1ccc(Cl)cc1:

| conformer | shape | ΔE (kJ/mol) |
| --- | --- | --- |
| 1 | O1-C2-C3-C4 11°; C3-C4-C5-O6 -2°; C4-C5-O6-H19 169°; C4-C5-C7-O8 180°; C5-C7-O8-H22 167°; hydrogen bond O6-H···O8 2.23 Å | 0.0 |
| 2 | O1-C2-C3-C4 -3°; C3-C4-C5-O6 -4°; C4-C5-O6-H19 89°; C4-C5-C7-O8 -71°; C5-C7-O8-H22 68°; hydrogen bond O6-H···O8 2.21 Å | 1.1 |
| 3 | O1-C2-C3-C4 6°; C3-C4-C5-O6 -9°; C4-C5-O6-H19 -75°; C4-C5-C7-O8 175°; C5-C7-O8-H22 55° | 2.5 |
| 4 | O1-C2-C3-C4 9°; C3-C4-C5-O6 4°; C4-C5-O6-H19 79°; C4-C5-C7-O8 -68°; C5-C7-O8-H22 -168°; hydrogen bond O6-H···O8 2.22 Å | 5.2 |
| 5 | O1-C2-C3-C4 13°; C3-C4-C5-O6 7°; C4-C5-O6-H19 55°; C4-C5-C7-O8 177°; C5-C7-O8-H22 45° | 5.5 |

O=C(/C=C\[C@@H](O)CO)c1ccc(Cl)cc1:

| conformer | shape | ΔE (kJ/mol) |
| --- | --- | --- |
| 1 | O1-C2-C3-C4 -27°; C3-C4-C5-O6 76°; C4-C5-O6-H19 -66°; C4-C5-C7-O8 -61°; C5-C7-O8-H22 -52°; hydrogen bond O6-H···O1 1.97 Å | 0.0 |
| 2 | O1-C2-C3-C4 24°; C3-C4-C5-O6 151°; C4-C5-O6-H19 161°; C4-C5-C7-O8 -172°; C5-C7-O8-H22 -78°; hydrogen bond O6-H···O8 2.23 Å | 6.5 |
| 3 | O1-C2-C3-C4 -18°; C3-C4-C5-O6 -29°; C4-C5-O6-H19 54°; C4-C5-C7-O8 174°; C5-C7-O8-H22 45°; hydrogen bond O6-H···O1 1.78 Å; hydrogen bond O8-H···O6 2.27 Å | 7.2 |
| 4 | O1-C2-C3-C4 12°; C3-C4-C5-O6 -49°; C4-C5-O6-H19 52°; C4-C5-C7-O8 177°; C5-C7-O8-H22 44°; hydrogen bond O6-H···O1 1.76 Å; hydrogen bond O8-H···O6 2.25 Å | 7.9 |